## Bonds broken and formed (calculated, gas phase, 298.15 K, bond dissociation enthalpies in kJ/mol, ±2 kJ/mol)

O=C1CCC(Br)CC1 + S → O=C1CCC(S)CC1 + Br; broken C-Br in O=C1CCC(Br)CC1 300.9, S-H in S 380.5; formed C-S in O=C1CCC(S)CC1 311.9, Br-H in Br 364.7; ΔH 681.4 - 676.6 = 4.8 kJ/mol